Conformers, calculated (isolated molecules, atoms numbered as in the SMILES, hydrogens last, ±0.1 kcal/mol)

**CO/C(CCc1ccccc1)=N/CCCl**

{"conformer": "1", "shape": "C1-O2-C3-C4 -177°; O2-C3-C4-C5 72°; C3-C4-C5-C6 60°; C4-C5-C6-C7 -103°; C3-N12-C13-C14 121°", "delta_e_kcal_per_mol": 0.00}
{"conformer": "2", "shape": "C1-O2-C3-C4 177°; O2-C3-C4-C5 -77°; C3-C4-C5-C6 -65°; C4-C5-C6-C7 -87°; C3-N12-C13-C14 99°", "delta_e_kcal_per_mol": 1.83}
{"conformer": "3", "shape": "C1-O2-C3-C4 173°; O2-C3-C4-C5 -94°; C3-C4-C5-C6 61°; C4-C5-C6-C7 -96°; C3-N12-C13-C14 -138°", "delta_e_kcal_per_mol": 1.94}
{"conformer": "4", "shape": "C1-O2-C3-C4 177°; O2-C3-C4-C5 -84°; C3-C4-C5-C6 -178°; C4-C5-C6-C7 -87°; C3-N12-C13-C14 -174°", "delta_e_kcal_per_mol": 2.66}

**CO/C(CCc1ccccc1)=N\CCCl**

{"conformer": "1", "shape": "C1-O2-C3-C4 9°; O2-C3-C4-C5 -110°; C3-C4-C5-C6 64°; C4-C5-C6-C7 88°; C3-N12-C13-C14 158°", "delta_e_kcal_per_mol": 0.00}
{"conformer": "2", "shape": "C1-O2-C3-C4 0°; O2-C3-C4-C5 180°; C3-C4-C5-C6 -180°; C4-C5-C6-C7 -89°; C3-N12-C13-C14 -180°", "delta_e_kcal_per_mol": 0.62}
{"conformer": "3", "shape": "C1-O2-C3-C4 3°; O2-C3-C4-C5 -167°; C3-C4-C5-C6 75°; C4-C5-C6-C7 -102°; C3-N12-C13-C14 180°", "delta_e_kcal_per_mol": 0.89}
{"conformer": "4", "shape": "C1-O2-C3-C4 1°; O2-C3-C4-C5 -105°; C3-C4-C5-C6 66°; C4-C5-C6-C7 -90°; C3-N12-C13-C14 77°", "delta_e_kcal_per_mol": 0.92}
{"conformer": "5", "shape": "C1-O2-C3-C4 3°; O2-C3-C4-C5 -175°; C3-C4-C5-C6 180°; C4-C5-C6-C7 103°; C3-N12-C13-C14 177°", "delta_e_kcal_per_mol": 1.45}

**C=CC(=O)OCC#CC**

{"conformer": "1", "shape": "C1-C2-C3-O4 1°; C2-C3-O5-C6 -180°; C3-O5-C6-C7 180°", "delta_e_kcal_per_mol": 0.00}
{"conformer": "2", "shape": "C1-C2-C3-O4 0°; C2-C3-O5-C6 179°; C3-O5-C6-C7 -81°", "delta_e_kcal_per_mol": 0.19}
{"conformer": "3", "shape": "C1-C2-C3-O4 1°; C2-C3-O5-C6 -179°; C3-O5-C6-C7 81°", "delta_e_kcal_per_mol": 0.20}
{"conformer": "4", "shape": "C1-C2-C3-O4 -179°; C2-C3-O5-C6 -180°; C3-O5-C6-C7 -179°", "delta_e_kcal_per_mol": 0.41}
{"conformer": "5", "shape": "C1-C2-C3-O4 -177°; C2-C3-O5-C6 -176°; C3-O5-C6-C7 82°", "delta_e_kcal_per_mol": 0.68}

17
C=CC(=O)OCC#CC conformer 1, 0.00 kcal/mol
C -1.8274 -3.3661 -1.5615
C -1.1170 -2.2491 -1.4158
C -1.0314 -1.5896 -0.0932
O -1.5530 -1.9765 0.9228
O -0.2804 -0.4756 -0.1668
C -0.1471 0.2201 1.0855
C 0.6905 1.3900 0.8689
C 1.3828 2.3635 0.7113
C 2.2236 3.5377 0.5053
H -2.3426 -3.7936 -0.7131
H -1.9036 -3.8613 -2.5175
H -0.5864 -1.7833 -2.2326
H -1.1365 0.5007 1.4428
H 0.2933 -0.4527 1.8195
H 2.5620 3.5825 -0.5280
H 3.0999 3.5027 1.1492
H 1.6732 4.4506 0.7233

17
C=CC(=O)OCC#CC conformer 2, 0.19 kcal/mol
C 1.4942 0.6536 -3.2967
C 1.7469 0.6896 -1.9897
C 1.0791 -0.2657 -1.0769
O 0.2934 -1.1174 -1.4036
O 1.4827 -0.0629 0.1948
C 0.8767 -0.9326 1.1656
C -0.4500 -0.4708 1.5576
C -1.5443 -0.0911 1.8910
C -2.8771 0.3604 2.2758
H 0.7980 -0.0725 -3.6923
H 1.9726 1.3390 -3.9796
H 2.4329 1.3966 -1.5477
H 0.8217 -1.9396 0.7575
H 1.5560 -0.9157 2.0128
H -2.8389 1.3596 2.7048
H -3.5372 0.3815 1.4111
H -3.3070 -0.3120 3.0156

17
C=CC(=O)OCC#CC conformer 3, 0.20 kcal/mol
C 2.7709 1.5555 -1.8569
C 1.6627 1.8270 -1.1702
C 0.5372 0.8649 -1.1653
O 0.5163 -0.1945 -1.7371
O -0.4888 1.3436 -0.4312
C -1.6284 0.4716 -0.3470
C -1.4476 -0.5641 0.6636
C -1.3075 -1.4167 1.5039
C -1.1237 -2.4558 2.5112
H 2.8510 0.6299 -2.4091
H 3.6020 2.2442 -1.8752
H 1.5364 2.7363 -0.6021
H -2.4560 1.1241 -0.0846
H -1.8074 0.0234 -1.3220
H -1.6328 -2.1950 3.4366
H -0.0657 -2.5883 2.7281
H -1.5185 -3.4061 2.1573

17
C=CC(=O)OCC#CC conformer 4, 0.41 kcal/mol
C -2.3119 -0.8731 2.1319
C -2.9290 -0.4028 1.0481
C -2.2189 0.1212 -0.1377
O -2.7782 0.5679 -1.1098
O -0.8814 0.0490 -0.0210
C -0.1685 0.5568 -1.1617
C 1.2559 0.3879 -0.9164
C 2.4404 0.2570 -0.7375
C 3.8722 0.0909 -0.5125
H -1.2342 -0.8945 2.1919
H -2.8780 -1.2427 2.9740
H -4.0055 -0.3704 0.9662
H -0.4243 1.6056 -1.3037
H -0.4841 0.0136 -2.0508
H 4.2921 0.9666 -0.0222
H 4.3936 -0.0565 -1.4560
H 4.0596 -0.7766 0.1173

**C[C@H](N)[C@]1(Br)[C@@H]([C@@H](N)O)N(C(F)F)[C@@]2(SCF)CCC[C@]12N(C)C**

{"conformer": "1", "shape": "C1-C2-N3-H29 -53°; C1-C2-C4-Br5 69°; C4-C6-C7-N8 -60°; C6-C7-N8-H33 -169°; C6-C7-O9-H35 63°", "delta_e_kcal_per_mol": 0.00}
{"conformer": "2", "shape": "C1-C2-N3-H29 -54°; C1-C2-C4-Br5 68°; C4-C6-C7-N8 82°; C6-C7-N8-H33 63°; C6-C7-O9-H35 79°", "delta_e_kcal_per_mol": 6.88}
{"conformer": "3", "shape": "C1-C2-N3-H29 28°; C1-C2-C4-Br5 -66°; C4-C6-C7-N8 84°; C6-C7-N8-H33 70°; C6-C7-O9-H35 -166°", "delta_e_kcal_per_mol": 7.99}
{"conformer": "4", "shape": "C1-C2-N3-H29 -53°; C1-C2-C4-Br5 67°; C4-C6-C7-N8 79°; C6-C7-N8-H33 -176°; C6-C7-O9-H35 174°", "delta_e_kcal_per_mol": 8.80}

**C=Cc1cc(CC)n[nH]1**

{"conformer": "1", "shape": "C1-C2-C3-C4 175°; C4-C5-C6-C7 -73°", "delta_e_kcal_per_mol": 0.00}
{"conformer": "2", "shape": "C1-C2-C3-C4 1°; C4-C5-C6-C7 -88°", "delta_e_kcal_per_mol": 0.25}

19
C=Cc1cc(CC)n[nH]1 conformer 1, 0.00 kcal/mol
C -1.2678 -1.9780 -2.9270
C -1.5484 -1.2762 -1.8241
C -0.5873 -0.8286 -0.8326
C -0.7654 -0.0213 0.2744
C 0.5077 0.0821 0.8754
C 0.9059 0.8658 2.0814
C 0.9625 2.3665 1.8043
N 1.4124 -0.6128 0.1905
N 0.7289 -1.1499 -0.8379
H -2.0508 -2.2700 -3.6092
H -0.2600 -2.2753 -3.1837
H -2.5730 -0.9941 -1.6204
H -1.6890 0.4283 0.5958
H 1.8816 0.5086 2.4080
H 0.1998 0.6686 2.8895
H 1.2455 2.9169 2.7006
H -0.0057 2.7374 1.4697
H 1.6911 2.5818 1.0243
H 1.2121 -1.7497 -1.4788

19
C=Cc1cc(CC)n[nH]1 conformer 2, 0.25 kcal/mol
C 2.1341 2.1885 1.7932
C 2.0817 0.8600 1.6601
C 1.1995 0.1548 0.7475
C 0.2586 0.5707 -0.1779
C -0.2563 -0.6110 -0.7456
C -1.3411 -0.7563 -1.7608
C -2.7222 -0.8405 -1.1137
N 0.3193 -1.6903 -0.2144
N 1.1895 -1.1994 0.6834
H 2.8146 2.6481 2.4931
H 1.5007 2.8399 1.2078
H 2.7327 0.2413 2.2675
H -0.0145 1.5840 -0.4151
H -1.3040 0.0904 -2.4471
H -1.1501 -1.6567 -2.3436
H -2.9284 0.0524 -0.5244
H -3.5020 -0.9393 -1.8678
H -2.7745 -1.7011 -0.4490
H 1.7624 -1.8354 1.2068

**O=Cc1ncccc1Cl**

{"conformer": "1", "shape": "O1-C2-C3-N4 -179°", "delta_e_kcal_per_mol": 0.00}
{"conformer": "2", "shape": "O1-C2-C3-N4 0°", "delta_e_kcal_per_mol": 2.15}

13
O=Cc1ncccc1Cl conformer 1, 0.00 kcal/mol
O 0.4930 2.0958 -2.3936
C -0.3717 1.4768 -1.8258
C -0.1739 0.5417 -0.6782
N -1.3235 -0.0164 -0.2725
C -1.2997 -0.8730 0.7423
C -0.1295 -1.2184 1.4108
C 1.0629 -0.6476 1.0010
C 1.0461 0.2478 -0.0624
Cl 2.5343 0.9478 -0.5608
H -1.4333 1.5431 -2.1128
H -2.2503 -1.2986 1.0334
H -0.1539 -1.9184 2.2327
H 1.9993 -0.8806 1.4858

13
O=Cc1ncccc1Cl conformer 2, 2.15 kcal/mol
O 0.7554 3.0616 -0.7613
C -0.1552 2.2803 -0.6505
C 0.0409 0.8543 -0.2333
N 1.3007 0.4756 0.0149
C 1.5250 -0.7768 0.3884
C 0.5139 -1.7258 0.5381
C -0.7912 -1.3472 0.2847
C -1.0273 -0.0345 -0.1074
Cl -2.6598 0.4442 -0.4271
H -1.1926 2.5788 -0.8531
H 2.5571 -1.0394 0.5782
H 0.7490 -2.7339 0.8454
H -1.6159 -2.0373 0.3828